# Heats of reaction (calculated, gas phase, 298.15 K, ±0.8 kcal/mol)

| reaction | type | ΔH (kcal/mol) | ΔG (kcal/mol) |
| --- | --- | --- | --- |
| C=Cc1ccc2c(OC(C)=O)c[nH]c2c1 + Br = CC(=O)Oc1c[nH]c2cc(C(C)Br)ccc12 | addition of hydrogen bromide to the C=C bond | -16.7 | -5.6 |